# Vibrations of COC/C=C/C=C/C=C/NC(C)=O, C10H15NO2, computed (gas phase, harmonic)

Vibrational wavenumbers, cm⁻¹: 24, 34, 41, 51, 62, 108, 116, 129, 164, 200, 230, 237, 253, 309, 366, 397, 403, 428, 514, 519, 543, 583, 620, 651, 804, 849, 886, 944, 947, 962, 983, 989, 1006, 1023, 1057, 1092, 1148, 1157, 1183, 1186, 1201, 1219, 1238, 1258, 1290, 1310, 1312, 1324, 1327, 1363, 1399, 1407, 1476, 1478, 1495, 1496, 1499, 1519, 1530, 1652, 1692, 1707, 1766, 2992, 2998, 3057, 3062, 3086, 3133, 3135, 3141, 3142, 3144, 3148, 3150, 3159, 3218, 3646
Zero-point energy: 618 kJ/mol
Entropy at 298.15 K (vibrations below 60 cm^-1 counted as 60): 527.7 J/(mol K)
Rotational constants (GHz): 3.536, 0.158, 0.157